Distorted molecules: calculated positions (Å), displacements from the relaxed shape (Å), forces (kcal/mol/Å, ±0.2) and work on the way back, half of force times distance (kcal/mol); atoms in the order of the SMILES, hydrogens last

## N#C[C@@H](C=O)/C=C/[N+](=O)[O-]

atom x y z dx dy dz Fx Fy Fz work
N1 -0.748 -0.419 -2.874 0.052 -0.008 -0.047 48.5 -48.0 173.1 2.6
C2 -0.417 -0.745 -1.710 0.035 -0.018 0.061 -71.7 64.1 -238.4 9.1
C3 0.045 -1.112 -0.461 0.018 0.004 -0.016 -5.5 -57.7 58.2 0.6
C4 1.489 -1.651 -0.556 0.027 0.009 -0.005 -117.9 -54.8 -139.5 1.5
O5 2.247 -1.487 0.252 -0.046 -0.037 -0.034 130.7 31.8 135.0 5.9
C6 -0.059 -0.056 0.545 0.022 -0.026 -0.035 -6.7 84.6 8.6 1.3
C7 -0.586 1.179 0.223 0.043 0.028 -0.115 42.9 -75.8 147.4 8.6
N8 -0.749 2.126 1.462 -0.048 -0.025 0.064 21.7 26.7 -86.8 3.6
O9 -0.259 1.844 2.527 0.018 -0.023 0.020 -11.3 -3.2 7.5 0.0
O10 -1.187 3.239 1.086 0.009 0.017 0.008 1.6 -29.9 28.5 0.1
H11 -0.622 -1.998 -0.088 -0.046 -0.025 0.031 27.8 25.9 -13.9 1.2
H12 1.681 -2.304 -1.463 0.022 -0.024 -0.023 -4.7 12.7 8.7 0.3
H13 0.460 -0.133 1.531 0.137 0.106 -0.029 -19.8 -6.9 -20.1 1.4
H14 -0.981 1.530 -0.623 0.072 0.032 -0.032 -35.7 30.7 -68.3 -0.3

Sum of the work: 36.0 kcal/mol. Energy above the relaxed shape: 36.6 kcal/mol

## CC#C/C=C/S

atom x y z dx dy dz Fx Fy Fz work
C1 0.827 -1.052 2.503 0.010 -0.004 -0.033 4.0 36.0 40.5 0.7
C2 0.477 -0.570 1.208 -0.045 -0.010 0.015 4.2 7.0 -16.6 0.3
C3 0.259 -0.149 0.100 -0.010 0.005 0.017 -13.1 7.6 -44.6 0.3
C4 -0.020 0.259 -1.283 -0.021 -0.049 -0.048 -34.1 11.4 48.1 1.1
C5 -1.159 0.916 -1.629 -0.031 -0.045 -0.073 -3.8 0.0 57.0 2.0
S6 -1.538 1.598 -3.166 0.035 0.028 -0.037 -38.9 13.3 11.4 0.7
H7 1.776 -0.616 2.879 0.040 -0.012 -0.037 -11.0 -4.0 -9.2 0.0
H8 0.056 -0.739 3.235 0.046 0.058 0.014 7.9 -9.2 -6.9 0.1
H9 0.941 -2.097 2.515 0.004 0.033 -0.020 -0.2 -31.6 1.9 0.5
H10 0.722 0.096 -1.997 -0.026 -0.016 -0.002 25.9 -8.7 -23.2 0.2
H11 -1.898 1.157 -0.782 -0.020 -0.003 0.020 24.1 -9.8 -37.5 0.6
H12 -0.466 1.212 -3.746 -0.004 0.030 0.021 35.1 -12.2 -20.6 0.5

Sum of the work: 7.1 kcal/mol. Energy above the relaxed shape: 7.1 kcal/mol